# Computed effects of one substituent (gas phase, 298.15 K, machine-learned potential, ±0.5 kcal/mol)

## Bond dissociation enthalpy

| substituent | molecule | product | bond dissociation enthalpy (kcal/mol) |
| --- | --- | --- | --- |
| 2-furyl | COCCC(=O)C(O)c1ccco1 | COC[CH]C(=O)C(O)c1ccco1 + [H] | 92.4 |
| 2-hydroxyethyl | COCCC(=O)C(O)CCO | COC[CH]C(=O)C(O)CCO + [H] | 92.9 |
| fluoromethyl | COCCC(=O)C(O)CF | COC[CH]C(=O)C(O)CF + [H] | 93.2 |
| propynyl | CC#CC(O)C(=O)CCOC | CC#CC(O)C(=O)[CH]COC + [H] | 93.2 |
| H | COCCC(=O)CO | COC[CH]C(=O)CO + [H] | 93.4 |
| chloromethyl | COCCC(=O)C(O)CCl | COC[CH]C(=O)C(O)CCl + [H] | 94.2 |

## Deprotonation enthalpy

| substituent | molecule | product | deprotonation enthalpy (kcal/mol) |
| --- | --- | --- | --- |
| carboxy | CC(=O)CC(=N)C(=O)O | CC(=O)[CH-]C(=N)C(=O)O | 327.7 |
| 4-pyridyl | CC(=O)CC(=N)c1ccncc1 | CC(=O)[CH-]C(=N)c1ccncc1 | 335.7 |
| hydroxy | CC(=O)CC(=N)O | CC(=O)[CH-]C(=N)O | 336.1 |
| phenoxy | CC(=O)CC(=N)Oc1ccccc1 | CC(=O)[CH-]C(=N)Oc1ccccc1 | 338.5 |
| H | CC(=O)CC=N | CC(=O)[CH-]C=N | 345.0 |
| cyclobutyl | CC(=O)CC(=N)C1CCC1 | CC(=O)[CH-]C(=N)C1CCC1 | 345.2 |
| vinyl | C=CC(=N)CC(C)=O | C=CC(=N)[CH-]C(C)=O | 349.9 |

## Proton affinity

| substituent | molecule | product | proton affinity (kcal/mol) |
| --- | --- | --- | --- |
| formyl | CC(=O)OCC(=O)Nc1cccc(C=O)c1 | CC(=O)OCC(=[OH+])Nc1cccc(C=O)c1 | 212.1 |
| acetyl | CC(=O)OCC(=O)Nc1cccc(C(C)=O)c1 | CC(=O)OCC(=[OH+])Nc1cccc(C(C)=O)c1 | 214.0 |
| mercapto | CC(=O)OCC(=O)Nc1cccc(S)c1 | CC(=O)OCC(=[OH+])Nc1cccc(S)c1 | 214.2 |
| vinyl | C=Cc1cccc(NC(=O)COC(C)=O)c1 | C=Cc1cccc(NC(=[OH+])COC(C)=O)c1 | 215.6 |
| acetoxy | CC(=O)OCC(=O)Nc1cccc(OC(C)=O)c1 | CC(=O)OCC(=[OH+])Nc1cccc(OC(C)=O)c1 | 216.0 |
| methoxy | COc1cccc(NC(=O)COC(C)=O)c1 | COc1cccc(NC(=[OH+])COC(C)=O)c1 | 216.8 |
| hydroxymethyl | CC(=O)OCC(=O)Nc1cccc(CO)c1 | CC(=O)OCC(=[OH+])Nc1cccc(CO)c1 | 217.7 |
| acetamido | CC(=O)Nc1cccc(NC(=O)COC(C)=O)c1 | CC(=O)Nc1cccc(NC(=[OH+])COC(C)=O)c1 | 218.4 |